Tautomers (calculated, gas phase, 298.15 K, ±0.018 eV)

| tautomer A | tautomer B | ΔH (A to B) (eV) | ΔG (A to B) (eV) | B at equilibrium (%) |
| --- | --- | --- | --- | --- |
| CP(C)NC(O)=NF | CP(C)NC(=O)NF | -0.298 | -0.293 | >99 |
| CP(C)N=C(O)NF | CP(C)NC(=O)NF | -0.757 | -0.752 | >99 |
| CCC(O)=CC=CC#N | CCC(=O)C=CCC#N | -0.200 | -0.224 | >99 |
| CCC(=O)CC=CC#N | CCC(=O)C=CCC#N | -0.007 | -0.018 | 67 |
| CC=C(O)C=CCC#N | CCC(=O)C=CCC#N | -0.357 | -0.348 | >99 |
| CC=C(O)CC=CC#N | CCC(=O)C=CCC#N | -0.445 | -0.439 | >99 |
| CSC1=CCC(=S)O1 | CSc1ccc(S)o1 | -0.177 | -0.197 | >99 |
| OC(=CC1CC1)OCS | O=C(CC1CC1)OCS | -1.105 | -1.110 | >99 |
| CSC1C=C(S)C(O)O1 | CSC1CC(S)C(=O)O1 | -0.899 | -0.890 | >99 |
| CSC1CC(S)=C(O)O1 | CSC1CC(S)C(=O)O1 | -0.837 | -0.843 | >99 |
| CSC1CC(=S)C(O)O1 | CSC1CC(S)C(=O)O1 | -0.974 | -1.008 | >99 |
| CN(C)C=CN | CN(C)CC=N | 0.022 | 0.041 | 17 |
| C=CCOCOC(=C)O | C=CCOCOC(C)=O | -1.088 | -1.142 | >99 |
| OC1Cc2[nH]nnc21 | OC1Cc2nn[nH]c21 | 0.000 | 0.001 | 49 |
| OC1Cc2n[nH]nc21 | OC1Cc2nn[nH]c21 | 0.108 | 0.112 | 1 |
| Cc1nncn1C(=N)O | Cc1nncn1C(N)=O | -0.635 | -0.657 | >99 |
| O=CC(O)NCO | O=C(CO)NCO | -0.867 | -0.865 | >99 |
| OC=C(O)NCO | O=C(CO)NCO | -1.082 | -1.091 | >99 |
| OCN=C(O)CO | O=C(CO)NCO | -0.562 | -0.587 | >99 |
| CCOC(S)=CC=O | CCOC(=S)CC=O | -0.191 | -0.222 | >99 |
| CCOC(=S)C=CO | CCOC(=S)CC=O | 0.194 | 0.137 | <1 |
| CC(O)=NBCC(F)F | CC(=O)NBCC(F)F | -0.644 | -0.604 | >99 |
| C=C(O)NBCC(F)F | CC(=O)NBCC(F)F | -0.867 | -0.879 | >99 |